# Reaction thermochemistry (calculated, gas phase, 298.15 K, ±0.4 to 0.9 kcal/mol)

reaction: type, ΔH (kcal/mol), ΔG (kcal/mol)
SC1CCOCC1 + chlorine (ClCl) -> SC1CCOCC1Cl + hydrogen chloride (Cl): chlorination of a saturated carbon, -30.9, -30.3
SC1CCOCC1 + chlorine (ClCl) -> SC1(Cl)CCOCC1 + hydrogen chloride (Cl): chlorination of a saturated carbon, -29.9, -28.9
Cc1ccc(CC(=O)CC(O)C(F)F)cc1 + methane (C) -> CCC(O)C(F)F + Cc1ccc(CC=O)cc1: exchange of groups with methane, 11.2, 7.4
Cc1ccc(CC(=O)CC(O)C(F)F)cc1 + methane (C) -> CCC(=O)Cc1ccc(C)cc1 + OCC(F)F: exchange of groups with methane, 7.8, 4.1
COc1nccnc1C(F)F + chlorine (ClCl) -> COc1nccnc1C(F)(F)Cl + hydrogen chloride (Cl): chlorination of a saturated carbon, -27.2, -26.2
COc1nccnc1C(F)F + methane (C) -> COc1nccnc1C + FCF: exchange of groups with methane, 1.5, -0.3
O=NC(CF)Cc1ccc(F)cc1 + chlorine (ClCl) -> O=NC(CF)C(Cl)c1ccc(F)cc1 + hydrogen chloride (Cl): chlorination of a saturated carbon, -27.4, -26.5
O=NC(CF)Cc1ccc(F)cc1 + chlorine (ClCl) -> O=NC(CF)Cc1ccc(F)c(Cl)c1 + hydrogen chloride (Cl): chlorination of the aromatic ring, -26.5, -25.2
CCN(C)C1([Si](C)(C)C)OCCCS1 + methane (C) -> ethane (CC) + CN(C)C1([Si](C)(C)C)OCCCS1: exchange of groups with methane, 4.0, 3.1
CCN(C)C1([Si](C)(C)C)OCCCS1 + chlorine (ClCl) -> CCN(C)C1([Si](C)(C)C)OCC(Cl)CS1 + hydrogen chloride (Cl): chlorination of a saturated carbon, -34.0, -34.0
CC(=O)Oc1c[nH]c(C(C)C)n1 + nitric acid (O[N+](=O)[O-]) -> CC(=O)Oc1nc(C(C)C)[nH]c1[N+](=O)[O-] + water (O): nitration of the aromatic ring with nitric acid, -27.8, -26.1
CC(=O)Oc1c[nH]c(C(C)C)n1 + methane (C) -> ethane (CC) + CC(C)c1nc(OC=O)c[nH]1: exchange of groups with methane, 10.0, 9.9
C=CCC(=O)NCBr + hydrogen chloride (Cl) -> CC(Cl)CC(=O)NCBr: addition of hydrogen chloride to the C=C bond, -19.9, -8.7
C=CCC(=O)NCBr + methane (C) -> ethylene (C=C) + CCC(=O)NCBr: exchange of groups with methane, 2.8, 1.3
CC(S)CCl + methane (C) -> chloroethane (CCCl) + CCS: exchange of groups with methane, 4.6, 2.4
CC(S)CCl + chlorine (ClCl) -> CC(S)C(Cl)Cl + hydrogen chloride (Cl): chlorination of a saturated carbon, -26.9, -26.0
O=C(CBr)C(O)Cc1ccccc1 + methanol (CO) -> COC(O)(CBr)C(O)Cc1ccccc1: addition of methanol to the carbonyl group, -9.7, 3.2
O=C(CBr)C(O)Cc1ccccc1 + nitric acid (O[N+](=O)[O-]) -> O=C(CBr)C(O)Cc1cccc([N+](=O)[O-])c1 + water (O): nitration of the aromatic ring with nitric acid, -30.6, -28.9
CONc1nc[nH]n1 + chlorine (ClCl) -> ClCONc1nc[nH]n1 + hydrogen chloride (Cl): chlorination of a saturated carbon, -31.5, -30.9
CONc1nc[nH]n1 + chlorine (ClCl) -> CONc1n[nH]c(Cl)n1 + hydrogen chloride (Cl): chlorination of the aromatic ring, -26.5, -26.0
CCCN=CCCO -> C=CC=NCCC + water (O): loss of water, 8.8, -2.8
CCCN=CCCO + methane (C) -> CC=NCCC + ethanol (CCO): exchange of groups with methane, 5.6, 2.6
COC(=O)CNC(=O)OC + methane (C) -> CCNC(=O)OC + methyl formate (COC=O): exchange of groups with methane, 8.5, 6.4
COC(=O)CNC(=O)OC + water (O) -> COC(=O)CN + COC(=O)O: hydrolysis of the C(=O)-N bond, 7.7, 6.5